## Computed conformers (gas phase, atoms numbered as in the SMILES, hydrogens last, machine-learned potential, ±0.1 kcal/mol)

### FC(F)(F)O[C@@]12CCCC[C@@H]1CCC2

conformer: shape | energy above the lowest (kcal/mol)
1: F1-C2-O5-C6 -79°; C2-O5-C6-C7 55°; O5 on C6 axial; C14 on C6 equatorial; C12 on C11 axial | 0.00
2: F1-C2-O5-C6 52°; C2-O5-C6-C7 152°; O5 on C6 axial; C14 on C6 equatorial; C12 on C11 axial | 1.05
3: F1-C2-O5-C6 41°; C2-O5-C6-C7 55° | 3.40
4: F1-C2-O5-C6 162°; C2-O5-C6-C7 160° | 4.07
5: F1-C2-O5-C6 68°; C2-O5-C6-C7 -50° | 4.91

### FC(F)(F)O[C@@]12CCCC[C@H]1CCC2

1: F1-C2-O5-C6 80°; C2-O5-C6-C7 85°; O5 on C6 axial; C14 on C6 equatorial; C12 on C11 equatorial | 0.00
2: F1-C2-O5-C6 -81°; C2-O5-C6-C7 53°; O5 on C6 axial; C14 on C6 equatorial; C12 on C11 equatorial | 0.77
3: F1-C2-O5-C6 79°; C2-O5-C6-C7 -179°; O5 on C6 axial; C14 on C6 equatorial; C12 on C11 equatorial | 4.91
4: F1-C2-O5-C6 -41°; C2-O5-C6-C7 86° | 5.69

### CC(=O)CC(=O)OCN(C)C

1: C1-C2-C4-C5 -179°; C2-C4-C5-O6 99°; C4-C5-O7-C8 175°; C5-O7-C8-N9 -96°; O7-C8-N9-C10 -59° | 0.00
2: C1-C2-C4-C5 174°; C2-C4-C5-O6 102°; C4-C5-O7-C8 175°; C5-O7-C8-N9 -97°; O7-C8-N9-C10 -60° | 0.02
3: C1-C2-C4-C5 179°; C2-C4-C5-O6 -99°; C4-C5-O7-C8 -174°; C5-O7-C8-N9 170°; O7-C8-N9-C10 64° | 1.11
4: C1-C2-C4-C5 72°; C2-C4-C5-O6 -5°; C4-C5-O7-C8 -180°; C5-O7-C8-N9 -180°; O7-C8-N9-C10 -65° | 1.12
5: C1-C2-C4-C5 69°; C2-C4-C5-O6 2°; C4-C5-O7-C8 -179°; C5-O7-C8-N9 -176°; O7-C8-N9-C10 -65° | 1.18